Conformers, computed (gas phase, atoms numbered as in the SMILES, hydrogens last, from a machine-learned potential, ±0.1 kcal/mol):

C=CN[C@H](C(=O)O)C(F)F:

conformer	shape	relative energy (kcal/mol)
1	C1-C2-N3-C4 -13°; C2-N3-C4-C5 -151°; N3-C4-C5-O6 0°; C4-C5-O7-H16 178°; N3-C4-C8-F9 81°	0.00
2	C1-C2-N3-C4 19°; C2-N3-C4-C5 -89°; N3-C4-C5-O6 170°; C4-C5-O7-H16 1°; N3-C4-C8-F9 -63°	0.19
3	C1-C2-N3-C4 -13°; C2-N3-C4-C5 -69°; N3-C4-C5-O6 -31°; C4-C5-O7-H16 178°; N3-C4-C8-F9 61°	0.71
4	C1-C2-N3-C4 -145°; C2-N3-C4-C5 -140°; N3-C4-C5-O6 -169°; C4-C5-O7-H16 -2°; N3-C4-C8-F9 -66°	1.15
5	C1-C2-N3-C4 -21°; C2-N3-C4-C5 -135°; N3-C4-C5-O6 -22°; C4-C5-O7-H16 178°; N3-C4-C8-F9 -66°	1.56

C=CN[C@H](C(=O)O)c1ccc(C(F)(F)F)cc1:

conformer	shape	relative energy (kcal/mol)
1	C1-C2-N3-C4 -15°; C2-N3-C4-C5 -157°; N3-C4-C5-O6 -2°; C4-C5-O7-H23 180°; N3-C4-C8-C9 29°	0.00
2	C1-C2-N3-C4 -15°; C2-N3-C4-C5 -156°; N3-C4-C5-O6 0°; C4-C5-O7-H23 -180°; N3-C4-C8-C9 -151°	0.00
3	C1-C2-N3-C4 -13°; C2-N3-C4-C5 -63°; N3-C4-C5-O6 -35°; C4-C5-O7-H23 176°; N3-C4-C8-C9 -104°	1.85
4	C1-C2-N3-C4 -15°; C2-N3-C4-C5 -156°; N3-C4-C5-O6 163°; C4-C5-O7-H23 -179°; N3-C4-C8-C9 -163°	2.30
5	C1-C2-N3-C4 149°; C2-N3-C4-C5 -161°; N3-C4-C5-O6 2°; C4-C5-O7-H23 -180°; N3-C4-C8-C9 -144°	2.48

C=CN[C@H](C(=O)O)c1ccc(N)cc1:

conformer	shape	relative energy (kcal/mol)
1	C1-C2-N3-C4 -15°; C2-N3-C4-C5 -157°; N3-C4-C5-O6 -5°; C4-C5-O7-H20 179°; N3-C4-C8-C9 32°	0.00
2	C1-C2-N3-C4 -15°; C2-N3-C4-C5 -156°; N3-C4-C5-O6 -3°; C4-C5-O7-H20 180°; N3-C4-C8-C9 -147°	0.07
3	C1-C2-N3-C4 5°; C2-N3-C4-C5 -175°; N3-C4-C5-O6 -21°; C4-C5-O7-H20 176°; N3-C4-C8-C9 34°	0.55
4	C1-C2-N3-C4 -14°; C2-N3-C4-C5 -62°; N3-C4-C5-O6 -36°; C4-C5-O7-H20 176°; N3-C4-C8-C9 -105°	1.16
5	C1-C2-N3-C4 151°; C2-N3-C4-C5 -165°; N3-C4-C5-O6 0°; C4-C5-O7-H20 -180°; N3-C4-C8-C9 -142°	2.17